Conformers, calculated (isolated molecules, atoms numbered as in the SMILES, hydrogens last, machine-learned potential, ±0.4 kJ/mol)

C=C(C)CC(=O)OC(=O)Cc1ccc(C#N)cc1:

| conformer | shape | ΔE (kJ/mol) |
| --- | --- | --- |
| 1 | C1-C2-C4-C5 -112°; C2-C4-C5-O6 1°; C4-C5-O7-C8 -158°; C5-O7-C8-O9 -141°; O7-C8-C10-C11 37° | 0.00 |
| 2 | C1-C2-C4-C5 -107°; C2-C4-C5-O6 -79°; C4-C5-O7-C8 -177°; C5-O7-C8-O9 -68°; O7-C8-C10-C11 -42° | 3.21 |
| 3 | C1-C2-C4-C5 104°; C2-C4-C5-O6 83°; C4-C5-O7-C8 171°; C5-O7-C8-O9 122°; O7-C8-C10-C11 146° | 7.32 |
| 4 | C1-C2-C4-C5 112°; C2-C4-C5-O6 2°; C4-C5-O7-C8 74°; C5-O7-C8-O9 6°; O7-C8-C10-C11 79° | 7.33 |
| 5 | C1-C2-C4-C5 113°; C2-C4-C5-O6 -2°; C4-C5-O7-C8 175°; C5-O7-C8-O9 122°; O7-C8-C10-C11 148° | 7.41 |

O=C(O)CNS(=O)(=O)CCc1ccccc1:

| conformer | shape | ΔE (kJ/mol) |
| --- | --- | --- |
| 1 | O1-C2-O3-H17 1°; O1-C2-C4-N5 7°; C2-C4-N5-S6 -93°; C4-N5-S6-O7 -149°; N5-S6-C9-C10 60° | 0.00 |
| 2 | O1-C2-O3-H17 176°; O1-C2-C4-N5 133°; C2-C4-N5-S6 99°; C4-N5-S6-O7 -175°; N5-S6-C9-C10 75°; hydrogen bond O3-H···O8 1.85 Å | 1.32 |
| 3 | O1-C2-O3-H17 1°; O1-C2-C4-N5 6°; C2-C4-N5-S6 -142°; C4-N5-S6-O7 149°; N5-S6-C9-C10 -65° | 3.28 |
| 4 | O1-C2-O3-H17 1°; O1-C2-C4-N5 -15°; C2-C4-N5-S6 -86°; C4-N5-S6-O7 14°; N5-S6-C9-C10 -66° | 4.59 |
| 5 | O1-C2-O3-H17 1°; O1-C2-C4-N5 -12°; C2-C4-N5-S6 -87°; C4-N5-S6-O7 6°; N5-S6-C9-C10 62° | 5.01 |

C#CCCC(=O)NC(C)=O:

| conformer | shape | ΔE (kJ/mol) |
| --- | --- | --- |
| 1 | C2-C3-C4-C5 180°; C3-C4-C5-O6 1°; C4-C5-N7-C8 180°; C5-N7-C8-C9 1° | 0.00 |
| 2 | C2-C3-C4-C5 180°; C3-C4-C5-O6 0°; C4-C5-N7-C8 0°; C5-N7-C8-C9 180° | 1.12 |
| 3 | C2-C3-C4-C5 70°; C3-C4-C5-O6 99°; C4-C5-N7-C8 178°; C5-N7-C8-C9 5° | 1.27 |
| 4 | C2-C3-C4-C5 -70°; C3-C4-C5-O6 -32°; C4-C5-N7-C8 176°; C5-N7-C8-C9 1° | 1.62 |
| 5 | C2-C3-C4-C5 -72°; C3-C4-C5-O6 -9°; C4-C5-N7-C8 5°; C5-N7-C8-C9 -180° | 3.82 |

NC(=O)[C@@H]1C[C@@H](c2ccccc2)CCC1=O:

| conformer | shape | ΔE (kJ/mol) |
| --- | --- | --- |
| 1 | H17-N1-C2-O3 -178°; N1-C2-C4-C5 176°; C5-C6-C7-C8 65° | 0.00 |
| 2 | H17-N1-C2-O3 -5°; N1-C2-C4-C5 116°; C5-C6-C7-C8 -11°; hydrogen bond N1-H···O16 1.92 Å | 3.82 |
| 3 | H17-N1-C2-O3 170°; N1-C2-C4-C5 176°; C5-C6-C7-C8 78°; hydrogen bond N1-H···O16 2.10 Å | 10.02 |

CSC(=O)/C=C/[C@@H](O)Br:

| conformer | shape | ΔE (kJ/mol) |
| --- | --- | --- |
| 1 | C1-S2-C3-O4 1°; S2-C3-C5-C6 178°; C5-C6-C7-O8 -2°; C6-C7-O8-H16 -178° | 0.00 |
| 2 | C1-S2-C3-O4 0°; S2-C3-C5-C6 178°; C5-C6-C7-O8 133°; C6-C7-O8-H16 179° | 3.79 |
| 3 | C1-S2-C3-O4 0°; S2-C3-C5-C6 180°; C5-C6-C7-O8 125°; C6-C7-O8-H16 53° | 4.50 |
| 4 | C1-S2-C3-O4 -1°; S2-C3-C5-C6 0°; C5-C6-C7-O8 -3°; C6-C7-O8-H16 -178° | 4.54 |

CSC(=O)/C=C\[C@@H](O)Br:

| conformer | shape | ΔE (kJ/mol) |
| --- | --- | --- |
| 1 | C1-S2-C3-O4 0°; S2-C3-C5-C6 -178°; C5-C6-C7-O8 -27°; C6-C7-O8-H16 42°; hydrogen bond O8-H···O4 1.68 Å | 0.00 |
| 2 | C1-S2-C3-O4 0°; S2-C3-C5-C6 -176°; C5-C6-C7-O8 145°; C6-C7-O8-H16 -178° | 9.75 |
| 3 | C1-S2-C3-O4 0°; S2-C3-C5-C6 165°; C5-C6-C7-O8 77°; C6-C7-O8-H16 -79°; hydrogen bond O8-H···O4 2.05 Å | 20.33 |